## Calculated conformers (gas phase, atoms numbered as in the SMILES, hydrogens last, ±0.1 kcal/mol)

### COc1nc(S(C)(=O)=O)c(NN)[nH]1

conformer,shape,relative energy (kcal/mol)
1,C1-O2-C3-N4 2°; N4-C5-S6-C7 69°; C5-C10-N11-N12 -150°; C10-N11-N12-H21 -149°; hydrogen bond N11-H···O8 2.09 Å,0.00
2,C1-O2-C3-N4 1°; N4-C5-S6-C7 58°; C5-C10-N11-N12 150°; C10-N11-N12-H21 149°; hydrogen bond N11-H···O9 2.09 Å,0.23
3,C1-O2-C3-N4 0°; N4-C5-S6-C7 65°; C5-C10-N11-N12 -138°; C10-N11-N12-H21 33°; hydrogen bond N11-H···O9 2.10 Å,3.56

### CC(C)(C)[C@@H]1C[C@@H]2CC[C@@H](Cl)[C@@]23S[C@H]3N1

conformer,shape,relative energy (kcal/mol)
1,C1-C2-C5-C6 54°,0.00
2,C1-C2-C5-C6 175°,1.50
3,C1-C2-C5-C6 -178°,3.93
4,C1-C2-C5-C6 59°,5.89

### N#Cc1ccc([C@@H](O)CC(=O)CBr)cc1

conformer,shape,relative energy (kcal/mol)
1,C5-C6-C7-O8 163°; C6-C7-O8-H19 -177°; C6-C7-C9-C10 176°; C7-C9-C10-O11 15°; C9-C10-C12-Br13 74°; hydrogen bond O8-H···O11 2.07 Å,0.00
2,C5-C6-C7-O8 163°; C6-C7-O8-H19 -173°; C6-C7-C9-C10 178°; C7-C9-C10-O11 2°; C9-C10-C12-Br13 -72°; hydrogen bond O8-H···O11 2.12 Å,0.58
3,C5-C6-C7-O8 -14°; C6-C7-O8-H19 87°; C6-C7-C9-C10 -60°; C7-C9-C10-O11 -58°; C9-C10-C12-Br13 61°; hydrogen bond O8-H···O11 2.00 Å,0.99
4,C5-C6-C7-O8 146°; C6-C7-O8-H19 -60°; C6-C7-C9-C10 67°; C7-C9-C10-O11 35°; C9-C10-C12-Br13 74°,1.29

### CS[C@@H]1O[C@@H]1CC#N

conformer,shape,relative energy (kcal/mol)
1,C1-S2-C3-O4 -75°; O4-C5-C6-C7 -164°,0.00
2,C1-S2-C3-O4 167°; O4-C5-C6-C7 -155°,0.38
3,C1-S2-C3-O4 -78°; O4-C5-C6-C7 84°,0.40
4,C1-S2-C3-O4 173°; O4-C5-C6-C7 79°,2.08

### CS[C@@H]1O[C@H]1CC#N

conformer,shape,relative energy (kcal/mol)
1,C1-S2-C3-O4 -78°; O4-C5-C6-C7 164°,0.00
2,C1-S2-C3-O4 -78°; O4-C5-C6-C7 -80°,0.41
3,C1-S2-C3-O4 162°; O4-C5-C6-C7 160°,1.48
4,C1-S2-C3-O4 170°; O4-C5-C6-C7 -81°,2.67

### CCO[C@@]12CNC[C@@]3(CO)OCC[C@@]31C[C@@H](C(F)F)C2

conformer,shape,relative energy (kcal/mol)
1,C1-C2-O3-C4 174°; C2-O3-C4-C5 55°; C7-C8-C9-O10 70°; C8-C9-O10-H33 47°; C15-C16-C17-F18 -179°; hydrogen bond O10-H···O11 2.12 Å,0.00
2,C1-C2-O3-C4 179°; C2-O3-C4-C5 64°; C7-C8-C9-O10 29°; C8-C9-O10-H33 -68°; C15-C16-C17-F18 -179°; hydrogen bond O10-H···N6 2.05 Å,1.17
3,C1-C2-O3-C4 -175°; C2-O3-C4-C5 66°; C7-C8-C9-O10 76°; C8-C9-O10-H33 43°; C15-C16-C17-F18 68°; hydrogen bond O10-H···O11 2.04 Å,2.88
4,C1-C2-O3-C4 -178°; C2-O3-C4-C5 58°; C7-C8-C9-O10 70°; C8-C9-O10-H33 46°; C15-C16-C17-F18 62°; hydrogen bond O10-H···O11 2.12 Å,3.52
5,C1-C2-O3-C4 -175°; C2-O3-C4-C5 67°; C7-C8-C9-O10 75°; C8-C9-O10-H33 43°; C15-C16-C17-F18 -58°; hydrogen bond O10-H···O11 2.05 Å,3.53